**Bond dissociation enthalpies of CC#CC=S, calculated (isolated molecules, 298.15 K, from a machine-learned potential, ±1.7 kJ/mol)**

bond	radicals formed	bond dissociation enthalpy (kJ/mol)
C-C	[CH3] + [C]#CC=S	516
C-C	[C]#CC + [CH]=S	502
C-H	[CH2]C#CC=S + [H]	358
C-H	CC#C[C]=S + [H]	355